**Computed binding of pairs of molecules (gas phase, best geometry found, against the relaxed molecules far apart, machine-learned potential, ±0.4 kJ/mol)**

pair,energy gained on contact (kJ/mol)
NCC(=O)Br with c1ccccc1 (benzene),24
C#CCC(O)O with Cl (hydrogen chloride),28
C=C/C=C/P with CS (methanethiol),14
CSSCCl with S (hydrogen sulfide),10
C1CCOC1 (tetrahydrofuran) with C1=CCC=C1 (cyclopentadiene),18
C[C@@H](F)CC=O with S (hydrogen sulfide),14
BrC1=CC1 with COC=O (methyl formate),18
CC#CCP with NC=O (formamide),26